Computed reaction thermochemistry (isolated molecules, 298.15 K, from a machine-learned potential, ±0.6 kcal/mol)

{"reaction": "Cc1ccc(C=CC=CCO)cc1 + nitric acid, O[N+](=O)[O-] ⇌ Cc1ccc(C=CC=CCO)c([N+](=O)[O-])c1 + water, O", "type": "nitration of the aromatic ring with nitric acid", "reaction_enthalpy_kcal_per_mol": -26.8}
{"reaction": "Cc1ccc(C=CC=CCO)cc1 + hydrogen bromide, Br ⇌ Cc1ccc(C=CC(Br)CCO)cc1", "type": "addition of hydrogen bromide to the C=C bond", "reaction_enthalpy_kcal_per_mol": -12.8}
{"reaction": "Cc1ccc(C=CC=CCO)cc1 + 1,3-butadiene, C=CC=C ⇌ Cc1ccc(C2CC=CCC2C=CCO)cc1", "type": "Diels-Alder reaction with 1,3-butadiene", "reaction_enthalpy_kcal_per_mol": -31.9}
{"reaction": "Cc1ccc(C=CC=CCO)cc1 ⇌ Cc1ccc(C=CC=CC=O)cc1 + hydrogen, [H][H]", "type": "loss of hydrogen from the alcohol", "reaction_enthalpy_kcal_per_mol": 12.9}
{"reaction": "Cc1ccc(C=CC=CCO)cc1 + bromine, BrBr ⇌ Cc1ccc(C(Br)C(Br)C=CCO)cc1", "type": "addition of bromine to the C=C bond", "reaction_enthalpy_kcal_per_mol": -21.2}
{"reaction": "Cc1ccc(C=CC=CCO)cc1 + chlorine, ClCl ⇌ Cc1ccc(C=CC=CC(O)Cl)cc1 + hydrogen chloride, Cl", "type": "chlorination of a saturated carbon", "reaction_enthalpy_kcal_per_mol": -33.2}
{"reaction": "Cc1ccc(C=CC=CCO)cc1 + chlorine, ClCl ⇌ OCC=CC=Cc1ccc(CCl)cc1 + hydrogen chloride, Cl", "type": "chlorination of a saturated carbon", "reaction_enthalpy_kcal_per_mol": -27.2}
{"reaction": "Cc1ccc(C=CC=CCO)cc1 + 1,3-butadiene, C=CC=C ⇌ Cc1ccc(C=CC2CC=CCC2CO)cc1", "type": "Diels-Alder reaction with 1,3-butadiene", "reaction_enthalpy_kcal_per_mol": -35.8}
{"reaction": "CN(C)C(N)C(=O)OCN + water, O ⇌ CN(C)C(N)C(=O)O + NCO", "type": "hydrolysis of the C(=O)-O bond", "reaction_enthalpy_kcal_per_mol": 5.6}
{"reaction": "CN(C)C(N)C(=O)OCN + chlorine, ClCl ⇌ CN(C)C(N)C(=O)OC(N)Cl + hydrogen chloride, Cl", "type": "chlorination of a saturated carbon", "reaction_enthalpy_kcal_per_mol": -28.3}
{"reaction": "CN(C)C(N)C(=O)OCN + chlorine, ClCl ⇌ CN(CCl)C(N)C(=O)OCN + hydrogen chloride, Cl", "type": "chlorination of a saturated carbon", "reaction_enthalpy_kcal_per_mol": -31.4}
{"reaction": "CN(C)C(N)C(=O)OCN + methane, C ⇌ CC(=O)OCN + CN(C)CN", "type": "exchange of groups with methane", "reaction_enthalpy_kcal_per_mol": 4.4}
{"reaction": "CN(C)C(N)C(=O)OCN + methane, C ⇌ CC(N)N(C)C + NCOC=O", "type": "exchange of groups with methane", "reaction_enthalpy_kcal_per_mol": 9.2}
{"reaction": "COC([SiH3])(CCCO)OC + chlorine, ClCl ⇌ COC([SiH3])(CCCO)OCCl + hydrogen chloride, Cl", "type": "chlorination of a saturated carbon", "reaction_enthalpy_kcal_per_mol": -31.2}
{"reaction": "COC([SiH3])(CCCO)OC + methane, C ⇌ CCC([SiH3])(OC)OC + ethanol, CCO", "type": "exchange of groups with methane", "reaction_enthalpy_kcal_per_mol": 2.7}
{"reaction": "COC([SiH3])(CCCO)OC + chlorine, ClCl ⇌ COC([SiH3])(CC(Cl)CO)OC + hydrogen chloride, Cl", "type": "chlorination of a saturated carbon", "reaction_enthalpy_kcal_per_mol": -30.7}
{"reaction": "COC([SiH3])(CCCO)OC ⇌ C=CCC([SiH3])(OC)OC + water, O", "type": "loss of water", "reaction_enthalpy_kcal_per_mol": 7.8}
{"reaction": "COC([SiH3])(CCCO)OC ⇌ COC([SiH3])(CCC=O)OC + hydrogen, [H][H]", "type": "loss of hydrogen from the alcohol", "reaction_enthalpy_kcal_per_mol": 16.7}
{"reaction": "COC([SiH3])(CCCO)OC + methane, C ⇌ CCCC([SiH3])(OC)OC + methanol, CO", "type": "exchange of groups with methane", "reaction_enthalpy_kcal_per_mol": 5.6}
{"reaction": "C=CC(C=O)C(N)=O + hydrogen bromide, Br ⇌ CC(Br)C(C=O)C(N)=O", "type": "addition of hydrogen bromide to the C=C bond", "reaction_enthalpy_kcal_per_mol": -20.0}
{"reaction": "C=CC(C=O)C(N)=O + chlorine, ClCl ⇌ C=CC(Cl)(C=O)C(N)=O + hydrogen chloride, Cl", "type": "chlorination of a saturated carbon", "reaction_enthalpy_kcal_per_mol": -26.3}
{"reaction": "C=CC(C=O)C(N)=O + hydrogen chloride, Cl ⇌ CC(Cl)C(C=O)C(N)=O", "type": "addition of hydrogen chloride to the C=C bond", "reaction_enthalpy_kcal_per_mol": -18.2}
{"reaction": "C=CC(C=O)C(N)=O + methylamine, CN ⇌ C=CC(C=NC)C(N)=O + water, O", "type": "imine formation with methylamine", "reaction_enthalpy_kcal_per_mol": -6.2}
{"reaction": "C=CC(C=O)C(N)=O + methane, C ⇌ ethylene, C=C + CC(C=O)C(N)=O", "type": "exchange of groups with methane", "reaction_enthalpy_kcal_per_mol": 3.2}
{"reaction": "C=CC(C=O)C(N)=O + 1,3-butadiene, C=CC=C ⇌ NC(=O)C(C=O)C1CC=CCC1", "type": "Diels-Alder reaction with 1,3-butadiene", "reaction_enthalpy_kcal_per_mol": -40.7}
{"reaction": "C=CC(C=O)C(N)=O + bromine, BrBr ⇌ NC(=O)C(C=O)C(Br)CBr", "type": "addition of bromine to the C=C bond", "reaction_enthalpy_kcal_per_mol": -27.4}
{"reaction": "C=CC(C=O)C(N)=O + hydrogen, [H][H] ⇌ C=CC(CO)C(N)=O", "type": "hydrogenation of the C=O bond", "reaction_enthalpy_kcal_per_mol": -21.5}